Relaxed molecules, calculated positions (Å). Atoms in the order of the SMILES, hydrogens last

**COC(=O)C(=O)COC(F)(F)F**

{"atoms": ["C", "O", "C", "O", "C", "O", "C", "O", "C", "F", "F", "F", "H", "H", "H", "H", "H"],
 "positions": [[0.971, -1.144, 3.21], [0.383, -0.192, 2.308], [0.16, -0.659, 1.094], [0.399, -1.777, 0.707], [-0.462, 0.387, 0.164], [-0.735, 1.497, 0.523], [-0.706, -0.148, -1.235], [-1.3, 0.84, -2.06], [-0.441, 1.521, -2.833], [0.114, 0.742, -3.771], [-1.101, 2.488, -3.434], [0.569, 2.051, -2.138], [1.93, -1.476, 2.825], [1.089, -0.616, 4.148], [0.312, -2.0, 3.326], [0.222, -0.532, -1.657], [-1.403, -0.982, -1.179]]}

Double bonds: C3=O4, C5=O6

Angles: C1–O2–C3 114°, O2–C3–O4 126°, O2–C3–C5 113°, O4–C3–C5 121°, C3–C5–O6 123°, C3–C5–C7 113°, O6–C5–C7 124°, C5–C7–O8 111°, C7–O8–C9 115°, O8–C9–F10 112°, O8–C9–F11 108°, O8–C9–F12 113°, F10–C9–F11 108°, F10–C9–F12 106°, F11–C9–F12 109°

**C1O[C@H]1[C@H]1CS1**

{"atoms": ["C", "O", "C", "C", "C", "S", "H", "H", "H", "H", "H", "H"],
 "positions": [[-0.167, 0.929, -1.573], [0.37, -0.396, -1.489], [-0.66, -0.024, -0.583], [-0.288, 0.028, 0.865], [0.702, -0.948, 1.378], [1.286, 0.767, 1.355], [0.511, 1.706, -1.243], [-0.751, 1.127, -2.463], [-1.612, -0.511, -0.772], [-1.112, 0.278, 1.522], [0.551, -1.373, 2.359], [1.174, -1.584, 0.643]]}

Angles: O2–C1–C3 59°, C1–O2–C3 62°, C1–C3–O2 60°, C1–C3–C4 123°, O2–C3–C4 116°, C3–C4–C5 119°, C3–C4–S6 120°, C5–C4–S6 66°, C4–C5–S6 66°, C4–S6–C5 48°

**CC#C/C=C\O[Si](C)(C)C**

{"atoms": ["C", "C", "C", "C", "C", "O", "Si", "C", "C", "C", "H", "H", "H", "H", "H", "H", "H", "H", "H", "H", "H", "H", "H", "H"],
 "positions": [[0.488, -3.354, 1.182], [1.104, -2.032, 1.188], [1.605, -0.931, 1.175], [2.227, 0.346, 1.206], [1.959, 1.368, 0.377], [1.069, 1.384, -0.63], [-0.545, 0.987, -0.727], [-1.297, 2.354, -1.738], [-1.292, 0.945, 0.973], [-0.736, -0.626, -1.625], [-0.048, -3.536, 2.112], [1.242, -4.13, 1.066], [-0.22, -3.446, 0.359], [2.994, 0.517, 1.948], [2.522, 2.288, 0.467], [-1.204, 3.313, -1.229], [-2.357, 2.168, -1.92], [-0.801, 2.437, -2.705], [-2.371, 0.796, 0.897], [-0.878, 0.14, 1.578], [-1.126, 1.888, 1.496], [-0.245, -1.434, -1.086], [-0.295, -0.564, -2.621], [-1.792, -0.877, -1.743]]}

Double bond: C4=C5
Triple bond: C2#C3

Angles: C1–C2–C3 179°, C2–C3–C4 178°, C3–C4–C5 126°, C4–C5–O6 127°, C5–O6–Si7 133°, O6–Si7–C8 104°, O6–Si7–C9 110°, O6–Si7–C10 110°, C8–Si7–C9 111°, C8–Si7–C10 110°, C9–Si7–C10 112°

C4=C5 Z: C3 and O6 on the same side

**O=P(O)(O)/C=C/CCc1ccccc1**

{"atoms": ["O", "P", "O", "O", "C", "C", "C", "C", "C", "C", "C", "C", "C", "C", "H", "H", "H", "H", "H", "H", "H", "H", "H", "H", "H", "H", "H"],
 "positions": [[-3.404, -0.153, 0.499], [-2.682, 0.521, -0.577], [-2.115, -0.376, -1.757], [-3.566, 1.516, -1.439], [-1.249, 1.41, -0.033], [-0.804, 1.254, 1.217], [0.56, 1.65, 1.673], [1.424, 0.383, 1.864], [1.429, -0.469, 0.624], [2.18, -0.097, -0.491], [2.098, -0.813, -1.679], [1.264, -1.923, -1.771], [0.522, -2.315, -0.66], [0.602, -1.589, 0.525], [-1.365, -0.916, -1.475], [-4.434, 1.61, -1.039], [-0.651, 1.93, -0.774], [-1.422, 0.692, 1.911], [0.516, 2.195, 2.618], [1.026, 2.298, 0.93], [1.03, -0.196, 2.701], [2.439, 0.683, 2.126], [2.827, 0.769, -0.431], [2.685, -0.507, -2.534], [1.201, -2.482, -2.694], [-0.118, -3.186, -0.714], [0.005, -1.888, 1.377]]}

Double bonds: O1=P2, C5=C6
Aromatic bonds: C9:C10, C9:C14, C10:C11, C11:C12, C12:C13, C13:C14

Angles: O1–P2–O3 118°, O1–P2–O4 114°, O1–P2–C5 114°, O3–P2–O4 99°, O3–P2–C5 103°, O4–P2–C5 108°, P2–C5–C6 120°, C5–C6–C7 124°, C6–C7–C8 109°, C7–C8–C9 111°, C8–C9–C10 121°, C8–C9–C14 121°, C10–C9–C14 118°, C9–C10–C11 121°, C10–C11–C12 120°, C11–C12–C13 119°, C12–C13–C14 120°, C9–C14–C13 121°

C5=C6 E: P2 and C7 on opposite sides

**NCc1ccc(-c2ccc(N)cc2)s1**

{"atoms": ["N", "C", "C", "C", "C", "C", "C", "C", "C", "C", "N", "C", "C", "S", "H", "H", "H", "H", "H", "H", "H", "H", "H", "H", "H", "H"],
 "positions": [[-4.949, -0.306, 0.876], [-4.248, -1.055, -0.168], [-2.862, -0.58, -0.488], [-2.451, 0.184, -1.544], [-1.067, 0.506, -1.5], [-0.426, -0.013, -0.406], [0.985, 0.104, -0.033], [1.621, -0.864, 0.747], [2.961, -0.749, 1.086], [3.714, 0.34, 0.646], [5.048, 0.486, 1.03], [3.085, 1.315, -0.13], [1.744, 1.199, -0.459], [-1.541, -0.903, 0.571], [-4.946, 0.679, 0.639], [-4.444, -0.383, 1.749], [-4.23, -2.102, 0.131], [-4.841, -0.997, -1.082], [-3.12, 0.496, -2.333], [-0.557, 1.076, -2.262], [1.065, -1.73, 1.083], [3.429, -1.514, 1.693], [5.604, 1.035, 0.396], [5.508, -0.377, 1.267], [3.648, 2.176, -0.465], [1.273, 1.978, -1.042]]}

Aromatic bonds: C3:C4, C3:S14, C4:C5, C5:C6, C6:S14, C7:C8, C7:C13, C8:C9, C9:C10, C10:C12, C12:C13

Angles: N1–C2–C3 116°, C2–C3–C4 128°, C2–C3–S14 121°, C4–C3–S14 110°, C3–C4–C5 113°, C4–C5–C6 113°, C5–C6–C7 129°, C5–C6–S14 110°, C7–C6–S14 121°, C6–C7–C8 122°, C6–C7–C13 121°, C8–C7–C13 118°, C7–C8–C9 121°, C8–C9–C10 121°, C9–C10–N11 121°, C9–C10–C12 119°, N11–C10–C12 121°, C10–C12–C13 121°, C7–C13–C12 121°, C3–S14–C6 93°

**CS(=O)(=O)Oc1ccc(S)o1**

{"atoms": ["C", "S", "O", "O", "O", "C", "C", "C", "C", "S", "O", "H", "H", "H", "H", "H", "H"],
 "positions": [[0.42, 0.925, -2.407], [1.727, 0.675, -1.262], [1.705, 1.702, -0.282], [2.907, 0.319, -1.959], [1.258, -0.715, -0.548], [0.403, -0.624, 0.498], [0.6, -0.739, 1.829], [-0.705, -0.619, 2.405], [-1.578, -0.436, 1.381], [-3.284, -0.122, 1.354], [-0.897, -0.434, 0.183], [0.666, 1.828, -2.959], [0.379, 0.066, -3.069], [-0.507, 1.048, -1.855], [1.543, -0.884, 2.321], [-0.969, -0.662, 3.446], [-3.669, -1.33, 0.922]]}

Double bonds: S2=O3, S2=O4
Aromatic bonds: C6:C7, C6:O11, C7:C8, C8:C9, C9:O11

Angles: C1–S2–O3 110°, C1–S2–O4 110°, C1–S2–O5 101°, O3–S2–O4 122°, O3–S2–O5 108°, O4–S2–O5 104°, S2–O5–C6 118°, O5–C6–C7 132°, O5–C6–O11 116°, C7–C6–O11 112°, C6–C7–C8 105°, C7–C8–C9 107°, C8–C9–S10 132°, C8–C9–O11 110°, S10–C9–O11 118°, C6–O11–C9 106°